Calculated conformers of C#CN(OCO)[C@]1(OC(F)(F)F)[C@](C)(Cl)[C@]1(C=O)B(O)O (gas phase, atoms numbered as in the SMILES, hydrogens last, machine-learned potential, ±0.1 kcal/mol):

| conformer | shape | energy above the lowest (kcal/mol) |
| --- | --- | --- |
| 1 | C2-N3-O4-C5 -99°; N3-O4-C5-O6 65°; O4-C5-O6-H25 63°; C2-N3-C7-O8 -51°; N3-C7-O8-C9 -68°; hydrogen bond O21-H···O18 1.89 Å | 0.00 |
| 2 | C2-N3-O4-C5 93°; N3-O4-C5-O6 -70°; O4-C5-O6-H25 -61°; C2-N3-C7-O8 77°; N3-C7-O8-C9 -64° | 2.77 |
| 3 | C2-N3-O4-C5 -92°; N3-O4-C5-O6 78°; O4-C5-O6-H25 -78°; C2-N3-C7-O8 -53°; N3-C7-O8-C9 -65°; hydrogen bond O20-H···O18 1.90 Å | 3.16 |
| 4 | C2-N3-O4-C5 -104°; N3-O4-C5-O6 -95°; O4-C5-O6-H25 75°; C2-N3-C7-O8 -87°; N3-C7-O8-C9 60° | 3.47 |
| 5 | C2-N3-O4-C5 -89°; N3-O4-C5-O6 168°; O4-C5-O6-H25 -66°; C2-N3-C7-O8 -83°; N3-C7-O8-C9 56° | 11.07 |